# Calculated interaction energies (isolated molecules, molecules kept rigid in the shapes that they have in contact, zero with the same shapes far apart, ±0.4 kJ/mol)

## COCP(C)C and methanol, CO, O···H

distance (Å): interaction energy (kJ/mol)
1.45: -6
1.65: -25
1.85: -29
2.05: -27
2.25: -23
2.55: -17
2.85: -12
3.35: -7
3.85: -4
4.85: -1
5.85: -1
7.85: 0

## nitromethane, C[N+](=O)[O-] and hydrogen peroxide, OO, O···H

1.50: -10
1.70: -28
1.90: -32
2.10: -30
2.30: -26
2.60: -19
2.90: -14
3.40: -8
3.90: -5
4.90: -2
5.90: -1
7.90: 0

## COC[C@@H](O)S and methanol, CO, H···O

1.46: -14
1.66: -36
1.86: -41
2.06: -38
2.26: -33
2.56: -24
2.86: -17
3.36: -9
3.86: -4
4.86: -1
5.86: 0
7.86: 0

## chloride, [Cl-] and dimethyl ether, COC, Cl···H

2.27: -28
2.47: -35
2.67: -36
2.87: -35
3.07: -33
3.37: -29
3.67: -25
4.17: -19
4.67: -14
5.67: -9
6.67: -6
8.67: -3

## methylammonium, C[NH3+] and acetamide, CC(N)=O, H···O

1.17: -70
1.37: -124
1.57: -135
1.77: -129
1.97: -117
2.27: -97
2.57: -80
3.07: -60
3.57: -46
4.57: -30
5.57: -21
7.57: -12

## N/C=C/C=C/Cl and hydrogen fluoride, F, N···H

1.35: -7
1.55: -36
1.75: -41
1.95: -38
2.15: -33
2.45: -24
2.75: -17
3.25: -9
3.75: -5
4.75: -2
5.75: -1
7.75: 0